Electron affinities of radicals (computed, isolated molecules, 298.15 K, machine-learned potential, ±0.5 kcal/mol)

| radical | anion | electron affinity (kcal/mol) |
| --- | --- | --- |
| [O]C(=O)CNC(=O)CBr | O=C([O-])CNC(=O)CBr | 95.7 |
| O=C(O)[CH]NC(=O)CBr | O=C(O)[CH-]NC(=O)CBr | 45.7 |
| O=C(O)C[N]C(=O)CBr | O=C(O)C[N-]C(=O)CBr | 92.3 |
| O=C(O)CNC(=O)[CH]Br | O=C(O)CNC(=O)[CH-]Br | 62.9 |
| [O]C(=O)CNC(=O)CC1CC1 | O=C([O-])CNC(=O)CC1CC1 | 92.6 |
| O=C(O)[CH]NC(=O)CC1CC1 | O=C(O)[CH-]NC(=O)CC1CC1 | 39.7 |
| O=C(O)C[N]C(=O)CC1CC1 | O=C(O)C[N-]C(=O)CC1CC1 | 85.2 |